Bond dissociation enthalpy by substituent, computed (gas phase, 298.15 K, machine-learned potential, ±0.5 kcal/mol)

{"substituent": "methylthio", "molecule": "CSC(N)C(=O)NC[N+](=O)[O-]", "product": "CSC(N)C(=O)[N]C[N+](=O)[O-] + [H]", "bond_dissociation_enthalpy_kcal_per_mol": 110.7}
{"substituent": "methylsulfonyl", "molecule": "CS(=O)(=O)C(N)C(=O)NC[N+](=O)[O-]", "product": "CS(=O)(=O)C(N)C(=O)[N]C[N+](=O)[O-] + [H]", "bond_dissociation_enthalpy_kcal_per_mol": 116.4}
{"substituent": "acetyl", "molecule": "CC(=O)C(N)C(=O)NC[N+](=O)[O-]", "product": "CC(=O)C(N)C(=O)[N]C[N+](=O)[O-] + [H]", "bond_dissociation_enthalpy_kcal_per_mol": 114.8}
{"substituent": "benzyl", "molecule": "NC(Cc1ccccc1)C(=O)NC[N+](=O)[O-]", "product": "NC(Cc1ccccc1)C(=O)[N]C[N+](=O)[O-] + [H]", "bond_dissociation_enthalpy_kcal_per_mol": 114.3}
{"substituent": "tert-butyl", "molecule": "CC(C)(C)C(N)C(=O)NC[N+](=O)[O-]", "product": "CC(C)(C)C(N)C(=O)[N]C[N+](=O)[O-] + [H]", "bond_dissociation_enthalpy_kcal_per_mol": 113.2}
{"substituent": "methoxycarbonyl", "molecule": "COC(=O)C(N)C(=O)NC[N+](=O)[O-]", "product": "COC(=O)C(N)C(=O)[N]C[N+](=O)[O-] + [H]", "bond_dissociation_enthalpy_kcal_per_mol": 113.9}
{"substituent": "H", "molecule": "NCC(=O)NC[N+](=O)[O-]", "product": "NCC(=O)[N]C[N+](=O)[O-] + [H]", "bond_dissociation_enthalpy_kcal_per_mol": 112.4}
{"substituent": "vinyl", "molecule": "C=CC(N)C(=O)NC[N+](=O)[O-]", "product": "C=CC(N)C(=O)[N]C[N+](=O)[O-] + [H]", "bond_dissociation_enthalpy_kcal_per_mol": 113.6}
{"substituent": "aminomethyl", "molecule": "NCC(N)C(=O)NC[N+](=O)[O-]", "product": "NCC(N)C(=O)[N]C[N+](=O)[O-] + [H]", "bond_dissociation_enthalpy_kcal_per_mol": 114.7}
{"substituent": "acetoxy", "molecule": "CC(=O)OC(N)C(=O)NC[N+](=O)[O-]", "product": "CC(=O)OC(N)C(=O)[N]C[N+](=O)[O-] + [H]", "bond_dissociation_enthalpy_kcal_per_mol": 112.7}
{"substituent": "phenyl", "molecule": "NC(C(=O)NC[N+](=O)[O-])c1ccccc1", "product": "NC(C(=O)[N]C[N+](=O)[O-])c1ccccc1 + [H]", "bond_dissociation_enthalpy_kcal_per_mol": 113.2}
{"substituent": "bromo", "molecule": "NC(Br)C(=O)NC[N+](=O)[O-]", "product": "NC(Br)C(=O)[N]C[N+](=O)[O-] + [H]", "bond_dissociation_enthalpy_kcal_per_mol": 112.5}
{"substituent": "formyl", "molecule": "NC(C=O)C(=O)NC[N+](=O)[O-]", "product": "NC(C=O)C(=O)[N]C[N+](=O)[O-] + [H]", "bond_dissociation_enthalpy_kcal_per_mol": 114.7}
{"substituent": "carboxy", "molecule": "NC(C(=O)O)C(=O)NC[N+](=O)[O-]", "product": "NC(C(=O)O)C(=O)[N]C[N+](=O)[O-] + [H]", "bond_dissociation_enthalpy_kcal_per_mol": 116.4}
{"substituent": "hydroxy", "molecule": "NC(O)C(=O)NC[N+](=O)[O-]", "product": "NC(O)C(=O)[N]C[N+](=O)[O-] + [H]", "bond_dissociation_enthalpy_kcal_per_mol": 114.0}
{"substituent": "hydroxymethyl", "molecule": "NC(CO)C(=O)NC[N+](=O)[O-]", "product": "NC(CO)C(=O)[N]C[N+](=O)[O-] + [H]", "bond_dissociation_enthalpy_kcal_per_mol": 114.2}
{"substituent": "trifluoromethyl", "molecule": "NC(C(=O)NC[N+](=O)[O-])C(F)(F)F", "product": "NC(C(=O)[N]C[N+](=O)[O-])C(F)(F)F + [H]", "bond_dissociation_enthalpy_kcal_per_mol": 113.0}
{"substituent": "cyclobutyl", "molecule": "NC(C(=O)NC[N+](=O)[O-])C1CCC1", "product": "NC(C(=O)[N]C[N+](=O)[O-])C1CCC1 + [H]", "bond_dissociation_enthalpy_kcal_per_mol": 113.3}
{"substituent": "amino", "molecule": "NC(N)C(=O)NC[N+](=O)[O-]", "product": "NC(N)C(=O)[N]C[N+](=O)[O-] + [H]", "bond_dissociation_enthalpy_kcal_per_mol": 113.0}
{"substituent": "mercapto", "molecule": "NC(S)C(=O)NC[N+](=O)[O-]", "product": "NC(S)C(=O)[N]C[N+](=O)[O-] + [H]", "bond_dissociation_enthalpy_kcal_per_mol": 112.6}

{"substituent": "methoxycarbonyl", "molecule": "COC(=O)CC(=O)CCO", "product": "COC(=O)CC(=O)[CH]CO + [H]", "bond_dissociation_enthalpy_kcal_per_mol": 93.8}
{"substituent": "aminomethyl", "molecule": "NCCC(=O)CCO", "product": "NCCC(=O)[CH]CO + [H]", "bond_dissociation_enthalpy_kcal_per_mol": 94.0}
{"substituent": "4-chlorophenyl", "molecule": "O=C(CCO)Cc1ccc(Cl)cc1", "product": "O=C([CH]CO)Cc1ccc(Cl)cc1 + [H]", "bond_dissociation_enthalpy_kcal_per_mol": 93.9}
{"substituent": "4-methoxyphenyl", "molecule": "COc1ccc(CC(=O)CCO)cc1", "product": "COc1ccc(CC(=O)[CH]CO)cc1 + [H]", "bond_dissociation_enthalpy_kcal_per_mol": 93.9}
{"substituent": "benzyl", "molecule": "O=C(CCO)CCc1ccccc1", "product": "O=C([CH]CO)CCc1ccccc1 + [H]", "bond_dissociation_enthalpy_kcal_per_mol": 93.3}
{"substituent": "chloro", "molecule": "O=C(CCl)CCO", "product": "O=C([CH]CO)CCl + [H]", "bond_dissociation_enthalpy_kcal_per_mol": 93.2}
{"substituent": "ethynyl", "molecule": "C#CCC(=O)CCO", "product": "C#CCC(=O)[CH]CO + [H]", "bond_dissociation_enthalpy_kcal_per_mol": 93.3}
{"substituent": "dimethylamino", "molecule": "CN(C)CC(=O)CCO", "product": "CN(C)CC(=O)[CH]CO + [H]", "bond_dissociation_enthalpy_kcal_per_mol": 92.6}
{"substituent": "2-oxopropyl", "molecule": "CC(=O)CCC(=O)CCO", "product": "CC(=O)CCC(=O)[CH]CO + [H]", "bond_dissociation_enthalpy_kcal_per_mol": 95.1}
{"substituent": "isopropenyl", "molecule": "C=C(C)CC(=O)CCO", "product": "C=C(C)CC(=O)[CH]CO + [H]", "bond_dissociation_enthalpy_kcal_per_mol": 93.6}
{"substituent": "vinyl", "molecule": "C=CCC(=O)CCO", "product": "C=CCC(=O)[CH]CO + [H]", "bond_dissociation_enthalpy_kcal_per_mol": 94.0}
{"substituent": "dihydroxyboryl", "molecule": "O=C(CCO)CB(O)O", "product": "O=C([CH]CO)CB(O)O + [H]", "bond_dissociation_enthalpy_kcal_per_mol": 92.8}
{"substituent": "propynyl", "molecule": "CC#CCC(=O)CCO", "product": "CC#CCC(=O)[CH]CO + [H]", "bond_dissociation_enthalpy_kcal_per_mol": 94.9}
{"substituent": "methylthio", "molecule": "CSCC(=O)CCO", "product": "CSCC(=O)[CH]CO + [H]", "bond_dissociation_enthalpy_kcal_per_mol": 93.7}
{"substituent": "amino", "molecule": "NCC(=O)CCO", "product": "NCC(=O)[CH]CO + [H]", "bond_dissociation_enthalpy_kcal_per_mol": 94.0}
{"substituent": "allyl", "molecule": "C=CCCC(=O)CCO", "product": "C=CCCC(=O)[CH]CO + [H]", "bond_dissociation_enthalpy_kcal_per_mol": 94.0}
{"substituent": "2-thienyl", "molecule": "O=C(CCO)Cc1cccs1", "product": "O=C([CH]CO)Cc1cccs1 + [H]", "bond_dissociation_enthalpy_kcal_per_mol": 93.6}
{"substituent": "nitro", "molecule": "O=C(CCO)C[N+](=O)[O-]", "product": "O=C([CH]CO)C[N+](=O)[O-] + [H]", "bond_dissociation_enthalpy_kcal_per_mol": 93.5}
{"substituent": "methoxy", "molecule": "COCC(=O)CCO", "product": "COCC(=O)[CH]CO + [H]", "bond_dissociation_enthalpy_kcal_per_mol": 93.1}
{"substituent": "formyl", "molecule": "O=CCC(=O)CCO", "product": "O=CCC(=O)[CH]CO + [H]", "bond_dissociation_enthalpy_kcal_per_mol": 93.7}

{"substituent": "aminomethyl", "molecule": "NCNC(=S)NC(=O)O", "product": "NCNC(=S)[N]C(=O)O + [H]", "bond_dissociation_enthalpy_kcal_per_mol": 97.0}
{"substituent": "phenyl", "molecule": "O=C(O)NC(=S)Nc1ccccc1", "product": "O=C(O)[N]C(=S)Nc1ccccc1 + [H]", "bond_dissociation_enthalpy_kcal_per_mol": 100.8}
{"substituent": "methylthio", "molecule": "CSNC(=S)NC(=O)O", "product": "CSNC(=S)[N]C(=O)O + [H]", "bond_dissociation_enthalpy_kcal_per_mol": 94.2}
{"substituent": "4-chlorophenyl", "molecule": "O=C(O)NC(=S)Nc1ccc(Cl)cc1", "product": "O=C(O)[N]C(=S)Nc1ccc(Cl)cc1 + [H]", "bond_dissociation_enthalpy_kcal_per_mol": 96.0}
{"substituent": "oxiranyl", "molecule": "O=C(O)NC(=S)NC1CO1", "product": "O=C(O)[N]C(=S)NC1CO1 + [H]", "bond_dissociation_enthalpy_kcal_per_mol": 96.8}
{"substituent": "H", "molecule": "NC(=S)NC(=O)O", "product": "NC(=S)[N]C(=O)O + [H]", "bond_dissociation_enthalpy_kcal_per_mol": 96.7}